Calculated positions (Å), relaxed positions (Å), forces (kcal/mol/Å, ±0.2) and work on the way back, half of force times distance (kcal/mol), a distorted molecule. Atoms in the order of the SMILES, hydrogens last

CC(C)CC(=O)O[C@H](C)CC(F)(F)F

{"atoms": ["C", "C", "C", "C", "C", "O", "O", "C", "C", "C", "C", "F", "F", "F", "H", "H", "H", "H", "H", "H", "H", "H", "H", "H", "H", "H", "H", "H", "H"],
 "positions": [[-0.957, -1.592, 3.17], [-0.767, -0.883, 1.77], [-2.239, -0.676, 1.102], [-0.106, -1.787, 0.852], [0.176, -1.195, -0.478], [-0.3, -1.763, -1.54], [0.837, -0.059, -0.409], [0.939, 0.596, -1.733], [2.155, 0.033, -2.414], [1.143, 2.151, -1.384], [-0.07, 2.772, -0.985], [-1.083, 2.69, -1.889], [-0.564, 2.27, 0.152], [0.137, 4.057, -0.755], [-1.475, -2.488, 3.112], [-1.519, -0.966, 3.799], [0.002, -1.632, 3.619], [-0.394, 0.007, 1.848], [-2.787, -1.664, 1.066], [-2.837, -0.078, 1.731], [-2.198, -0.23, 0.118], [1.022, -1.828, 1.385], [-0.399, -2.832, 0.739], [0.035, 0.418, -2.316], [2.022, -0.969, -2.655], [3.095, 0.272, -1.86], [2.313, 0.592, -3.45], [1.893, 2.214, -0.582], [1.482, 2.59, -2.298]],
 "relaxed_positions": [[-0.964, -1.536, 3.154], [-0.857, -0.915, 1.769], [-2.236, -0.707, 1.157], [0.011, -1.805, 0.873], [0.182, -1.236, -0.507], [-0.226, -1.728, -1.528], [0.844, -0.06, -0.462], [1.004, 0.622, -1.72], [2.215, 0.077, -2.448], [1.167, 2.093, -1.386], [-0.098, 2.77, -0.927], [-1.07, 2.665, -1.843], [-0.579, 2.269, 0.214], [0.114, 4.077, -0.723], [-1.433, -2.52, 3.097], [-1.571, -0.915, 3.812], [0.018, -1.658, 3.613], [-0.364, 0.055, 1.853], [-2.75, -1.663, 1.038], [-2.848, -0.071, 1.796], [-2.178, -0.234, 0.177], [1.0, -1.922, 1.322], [-0.441, -2.789, 0.764], [0.106, 0.457, -2.313], [2.086, -0.986, -2.633], [3.116, 0.23, -1.855], [2.336, 0.582, -3.405], [1.92, 2.222, -0.61], [1.496, 2.63, -2.274]],
 "forces": [[21.5, 61.3, -42.2], [-167.8, -121.7, 7.8], [20.8, -39.8, 21.7], [140.0, -18.4, 17.3], [-64.1, -73.8, -73.9], [51.5, 60.9, 80.1], [-6.7, 9.6, -37.6], [20.3, 36.2, 28.4], [29.7, 79.6, -45.1], [37.6, -90.1, -24.0], [-62.2, 22.8, 19.4], [16.1, -1.9, 3.1], [-2.8, -6.6, 5.8], [0.1, 24.7, 0.1], [-11.7, -42.9, -7.8], [-20.5, 22.5, 18.2], [22.3, -16.6, 11.7], [61.9, 112.1, 11.3], [18.9, 20.7, -5.5], [-15.4, 23.3, 16.9], [2.4, -0.3, -5.2], [-51.6, -9.6, -34.6], [-13.1, 10.9, 5.4], [1.2, 0.2, 7.0], [0.0, -42.0, -2.4], [-18.9, -12.9, -4.1], [-11.4, -24.3, 45.3], [-6.5, 3.9, -9.1], [8.3, 12.2, -8.0]],
 "work": [[2.0], [9.5], [1.2], [8.5], [2.4], [3.5], [1.0], [1.3], [3.4], [3.1], [1.4], [0.2], [0.2], [0.2], [0.5], [1.2], [0.4], [3.6], [0.4], [0.7], [-0.1], [2.1], [0.6], [0.1], [0.3], [0.1], [1.0], [0.1], [0.2]]}

Sum of the work: 49.1 kcal/mol. Energy above the relaxed shape: 50.4 kcal/mol